Calculated positions (Å), displacements from the relaxed shape (Å), forces (eV/Å, ±0.009) and work on the way back, half of force times distance (eV), a distorted molecule. Atoms in the order of the SMILES, hydrogens last

## C/C(S)=C\C(N)=O

14
positions, displacements, forces, work
C -1.63 0.42 0.60 0.06 -0.04 0.04 -0.89 1.32 -0.88 0.07
C -0.61 0.67 -0.53 0.03 0.05 -0.04 1.28 -2.73 1.78 0.08
S -1.03 1.70 -1.82 0.01 0.03 0.03 -1.72 1.20 -0.11 -0.01
C 0.59 -0.03 -0.58 0.03 -0.05 -0.05 -2.89 1.77 0.65 0.10
C 1.07 -0.93 0.47 -0.02 -0.02 -0.02 2.87 -0.25 -1.81 0.01
N 2.39 -1.37 0.27 0.03 -0.02 0.06 -1.50 2.63 -2.83 0.13
O 0.47 -1.31 1.42 -0.03 -0.01 -0.07 -1.64 -0.90 2.37 0.05
H -1.89 1.45 0.99 0.03 0.01 0.00 0.32 -1.18 0.01 0.00
H -2.57 0.06 0.13 0.03 -0.01 0.01 0.76 0.12 0.39 -0.01
H -1.28 -0.29 1.36 0.06 -0.09 0.01 -0.09 0.61 -0.43 0.03
H -2.29 2.16 -1.35 -0.08 0.05 0.01 1.70 -0.70 -0.48 0.09
H 1.21 0.22 -1.38 -0.01 -0.02 -0.02 1.20 0.07 -1.15 0.00
H 2.92 -0.96 -0.51 0.02 -0.01 0.01 -0.36 -0.63 0.98 0.00
H 2.80 -1.96 0.90 -0.01 -0.04 0.00 0.94 -1.33 1.52 -0.02

Sum of the work: 0.52 eV. Energy above the relaxed shape: 0.54 eV